## Electron affinities of radicals (calculated, isolated molecules, 298.15 K, machine-learned potential, ±0.5 kcal/mol)

radical,anion,electron affinity (kcal/mol)
[N-]=[N+]=NC(=O)[CH]S,[N-]=[N+]=NC(=O)[CH-]S,50.4
[N-]=[N+]=NC(=O)C[S],[N-]=[N+]=NC(=O)C[S-],61.4
O=C([N]CS)OCF,O=C([N-]CS)OCF,77.8
O=C(NC[S])OCF,O=C(NC[S-])OCF,61.8
[C]#Cc1ccc(C(C)C)[nH]1,[C-]#Cc1ccc(C(C)C)[nH]1,61.2
C#CC1=CC=C(C(C)C)[N]1,C#Cc1ccc(C(C)C)[n-]1,54.8